Heats of reaction (computed, isolated molecules, 298.15 K, ±0.5 kcal/mol)

| reaction | reaction enthalpy (kcal/mol) |
| --- | --- |
| C=C(OC)C1CC1 + hydrogen ([H][H]) ⇌ C=C(OC)C(C)C | -37.9 |
| C=C(OC)C1CC1 + water (O) ⇌ COC(CO)C1CC1 | -5.3 |
| C=C(OC)C1CC1 + hydrogen ([H][H]) ⇌ COC(C)C1CC1 | -25.6 |
| C=C(OC)C1CC1 + chlorine (ClCl) ⇌ C=C(OCCl)C1CC1 + hydrogen chloride (Cl) | -30.0 |